Molecules in contact, calculated (gas phase, best geometry found, against the relaxed molecules far apart, ±0.1 kcal/mol)

pair,interaction energy (kcal/mol)
Cc1ccn[nH]1 with CC,-2.6
CC(C)C=N with CN,-4.4
C=CC(=O)CCl with N#Cc1ccccc1,-5.3
O=[N+]([O-])CCO with COC,-6.4
N#CC#[N+][O-] with O=c1cc[nH]c(=O)[nH]1,-6.9
C[S@@](=O)CCl with ClC(Cl)Cl,-7.6
NC(=O)CBr with Br,-7.8
N#C[C@@H]1C=N1 with CC#N,-8.1
C/C(O)=C/C#N with C=O,-8.8
CNC with c1ccc2[nH]ccc2c1,-8.8
CSC with O=c1cccc[nH]1,-9.5
[C-]#N with FC(F)F,-15.3